Computed reaction enthalpies from bond strengths (isolated molecules, 298.15 K, bond dissociation enthalpies in kJ/mol, from a machine-learned potential, ±2 kJ/mol):

NCCC(=O)ON=C[SiH3] + C (methane) → CC(=O)CCN + ON=C[SiH3]
Broken: C-O in NCCC(=O)ON=C[SiH3] 296.4, C-H in C (methane) 438.0
Formed: C-C in CC(=O)CCN 355.9, O-H in ON=C[SiH3] 343.2
ΔH = 734.4 - 699.1 = 35.3 kJ/mol

O=C(CC(F)F)ON=Cc1ccc(F)cc1 + N (ammonia) → NC(=O)CC(F)F + ON=Cc1ccc(F)cc1
Broken: C-O in O=C(CC(F)F)ON=Cc1ccc(F)cc1 306.8, N-H in N (ammonia) 448.6
Formed: C-N in NC(=O)CC(F)F 420.7, O-H in ON=Cc1ccc(F)cc1 348.4
ΔH = 755.4 - 769.1 = -13.7 kJ/mol